Molecules in contact, computed (gas phase, best geometry found, against the relaxed molecules far apart, machine-learned potential, ±0.004 eV):

pair                                                binding energy (eV)
NCS with c1ccccc1 (benzene)                         0.114
CC(C)C=C=O with CN (methylamine)                    0.172
O=C[C@@H](F)CO with c1ccoc1 (furan)                 0.216
COC=O (methyl formate) with C#N (hydrogen cyanide)  0.242
CO (methanol) with CSC (dimethyl sulfide)           0.245
N=C(O)CN with S (hydrogen sulfide)                  0.264
ON1CCCO1 with Cl (hydrogen chloride)                0.330
CN (methylamine) with NC=O (formamide)              0.398